Calculated isomers of C15H20F2N2O4 (isolated molecules, 298.15 K, ±1 kcal/mol):

isomer	relative enthalpy (kcal/mol)
O=C(O[C@@H](F)NCn1ccc(F)c1)[C@@H]1CC[C@H]2COO[C@H]2CC1	51.7
NCc1cc(F)c(COCOC(=O)[C@@H]2CCCOCC2)c(F)n1	0.0